## Computed geometry (isolated molecules, Å, at the energy minimum)

### C#CCCN(C=O)CC(C)C, C9H15NO

Rotational constants (GHz): 1.502, 0.585, 0.464

26
C#CCCN(C=O)CC(C)C
C -3.549 1.039 -3.075
H 0.484 0.678 3.808
H -0.098 1.060 -2.042
H 2.725 -0.015 1.803
N 0.440 -0.425 -0.699
H -2.024 -1.214 -1.383
H 2.277 1.131 0.535
H -0.055 1.187 1.431
H 2.249 1.629 2.226
H 0.972 -1.623 0.896
C 0.295 -0.790 0.695
C 0.287 -0.116 3.090
C 0.599 0.345 1.672
C -0.579 0.388 -1.334
H -1.090 -1.022 -2.865
H 2.175 -1.497 -0.880
H -4.319 1.650 -3.475
C -1.603 -0.479 -2.072
C -2.679 0.332 -2.634
O 1.622 -0.627 -2.633
H 0.909 -0.971 3.360
H -0.722 -1.158 0.861
H -0.757 -0.413 3.192
H -1.075 0.984 -0.571
C 1.471 -0.875 -1.452
C 2.045 0.801 1.547

### CP(C)[C@@H](O)c1cc(F)ccc1C[C@@H](N)O, C11H17FNO2P

Rotational constants (GHz): 0.506, 0.420, 0.268

33
CP(C)[C@@H](O)c1cc(F)ccc1C[C@@H](N)O
C -0.370 2.111 0.075
H 0.564 -1.866 -0.124
H -2.827 0.259 -3.203
H -4.129 -0.718 -0.462
H -1.349 2.533 0.253
H -4.012 -1.949 -1.737
O 1.150 -1.314 2.360
C 1.951 2.477 -0.482
H -2.997 1.214 -1.720
C 0.683 2.954 -0.219
H -1.436 1.136 -2.566
P -1.845 -0.932 -1.342
N 3.372 -0.977 1.517
F 0.460 4.279 -0.262
C -3.515 -1.526 -0.865
H 2.159 -1.523 -0.779
H 3.244 0.021 1.630
C 1.454 -1.255 0.006
H -3.411 -2.304 -0.112
H -2.237 0.552 0.547
C -1.409 -0.121 0.290
C -0.172 0.729 0.126
H 1.488 -1.606 3.208
H 3.858 -1.330 2.329
C 2.148 1.103 -0.417
O -1.358 -1.154 1.256
H 3.130 0.702 -0.630
H 2.749 3.158 -0.732
C 2.108 -1.629 1.335
H -0.536 -1.098 1.764
C 1.119 0.212 -0.098
C -2.323 0.569 -2.288
H 2.289 -2.705 1.343

### CS(=O)(=O)[C@@H](C=O)CCF, C5H9FO3S

Rotational constants (GHz): 1.685, 0.819, 0.686

19
CS(=O)(=O)[C@@H](C=O)CCF
O 1.717 1.843 0.555
C -1.042 0.608 -0.108
O 2.787 -0.294 -0.136
C 1.273 -0.286 1.974
O -0.638 -2.180 -0.363
H -3.042 1.030 -0.790
C 0.258 0.021 -0.632
H -1.382 0.050 0.766
H 1.059 -1.904 -1.414
F -1.723 1.217 -2.294
H 0.425 0.237 2.406
H 1.070 -1.347 1.856
H 0.550 0.494 -1.574
H -0.872 1.645 0.181
S 1.669 0.421 0.405
H -2.362 -0.481 -1.434
C -2.137 0.545 -1.150
H 2.160 -0.137 2.585
C 0.229 -1.482 -0.832

### COc1cc2ccc(C(=O)O)cc2o1, C10H8O4

Rotational constants (GHz): 2.362, 0.335, 0.294

22
COc1cc2ccc(C(=O)O)cc2o1
O -0.141 4.359 0.391
O -0.023 -0.243 -1.707
C 0.040 -0.195 1.869
C 0.029 -0.615 0.537
C 0.023 -1.573 -1.463
C -0.080 3.539 1.464
O -0.058 3.964 2.593
H 0.096 -2.868 0.290
H -0.802 -4.020 -1.788
O 0.024 -2.291 -2.575
C -0.020 0.354 -0.471
H 0.078 -0.909 2.678
H 0.011 1.532 3.147
C -0.059 1.711 -0.245
H -0.096 2.427 -1.050
C 0.057 -1.885 -0.140
C -0.046 2.108 1.094
H 0.981 -3.965 -1.815
H 0.071 -4.154 -3.335
C 0.002 1.165 2.131
H -0.158 5.254 0.750
C 0.072 -3.697 -2.354

### C#Cc1ccc2cccc(C=O)c2c1, C13H8O

Rotational constants (GHz): 1.117, 0.582, 0.383

22
C#Cc1ccc2cccc(C=O)c2c1
H 2.145 -0.188 -0.005
H -1.230 -2.874 2.117
C -2.451 -0.262 0.363
C -0.026 -1.483 1.056
C -1.237 0.291 -0.114
C -1.245 1.444 -0.936
C 1.163 1.385 -1.060
H -0.082 2.859 -2.032
C 2.378 1.957 -1.553
O 2.325 -1.983 1.238
H 0.919 -3.107 2.126
H 4.299 2.871 -2.341
C -1.232 -1.987 1.494
H -3.384 -1.798 1.512
H -3.381 0.219 0.087
C 1.169 -2.233 1.496
C -0.077 1.981 -1.402
C -2.455 -1.381 1.153
C 1.199 0.261 -0.260
C 0.002 -0.314 0.229
H -2.195 1.893 -1.192
C 3.397 2.448 -1.975

### C=CO[C@@H](/C=C\CF)P(C)C, C8H14FOP

Rotational constants (GHz): 1.037, 0.664, 0.487

25
C=CO[C@@H](/C=C\CF)P(C)C
C -1.175 0.200 -2.766
F 3.683 -0.292 -1.804
C -0.585 0.796 2.486
H 0.094 1.641 2.378
H -1.378 -2.164 2.785
H 0.094 -0.964 -0.783
P 0.097 -0.661 1.606
H 2.267 -1.159 -0.667
C 0.762 1.056 -0.455
H 0.271 2.022 -0.455
H 2.634 1.901 -0.841
H -1.162 -2.677 1.114
H -0.656 0.557 3.547
H -0.115 0.001 -2.757
C -0.145 -0.100 -0.153
C 2.078 0.989 -0.663
H -2.965 0.582 -1.707
C -1.909 0.355 -1.664
H -1.667 0.300 -3.720
C 2.885 -0.263 -0.663
C -1.323 -1.812 1.756
O -1.507 0.260 -0.369
H 3.552 -0.305 0.198
H -2.262 -1.333 1.485
H -1.570 1.070 2.112